**Calculated geometry (gas phase, Å, at the energy minimum)**

NCc1cccc(NC(=O)CO)c1, C9H12N2O2:

Rotational constants (GHz): 1.816, 0.361, 0.305

25
C9H12N2O2
N -0.837 3.165 -1.839
C -0.905 1.945 -2.640
C -0.850 0.714 -1.771
C -1.586 -0.422 -2.101
C -1.496 -1.562 -1.312
C -0.684 -1.597 -0.184
C 0.047 -0.457 0.147
N 0.897 -0.387 1.270
C 1.138 -1.325 2.219
O 0.633 -2.434 2.263
C 2.137 -0.904 3.289
O 2.268 -1.918 4.239
C -0.039 0.688 -0.644
H -0.771 3.974 -2.440
H -1.685 3.269 -1.296
H -1.796 1.880 -3.274
H -0.042 1.947 -3.308
H -2.229 -0.412 -2.971
H -2.072 -2.439 -1.569
H -0.621 -2.478 0.431
H 1.383 0.487 1.383
H 3.099 -0.697 2.809
H 1.791 0.019 3.762
H 1.703 -2.636 3.919
H 0.518 1.579 -0.381

C=C(C)/C=C/C(=O)OCc1ccncc1, C12H13NO2:

Rotational constants (GHz): 1.367, 0.233, 0.230

28
C12H13NO2
C 4.216 2.503 0.247
C 3.609 1.341 -0.044
C 4.353 0.040 -0.081
C 2.182 1.345 -0.333
C 1.457 0.260 -0.646
C 0.016 0.395 -0.918
O -0.616 1.423 -0.888
O -0.523 -0.805 -1.221
C -1.939 -0.797 -1.483
C -2.723 -0.936 -0.209
C -3.001 -2.193 0.319
C -3.718 -2.283 1.505
N -4.168 -1.222 2.181
C -3.895 -0.020 1.666
C -3.184 0.176 0.488
H 5.273 2.547 0.466
H 3.659 3.429 0.269
H 4.274 -0.425 -1.064
H 3.942 -0.662 0.645
H 5.406 0.191 0.144
H 1.668 2.298 -0.291
H 1.882 -0.730 -0.710
H -2.102 -1.656 -2.129
H -2.200 0.119 -2.005
H -2.669 -3.091 -0.185
H -3.949 -3.250 1.931
H -4.267 0.829 2.223
H -2.982 1.173 0.124

NCC[C@]1(C=O)CC[C@H](C(F)(F)F)[C@@H](NC(=O)c2ncsn2)C1, C13H17F3N4O2S:

Rotational constants (GHz): 0.336, 0.130, 0.110

40
C13H17F3N4O2S
N -4.260 2.031 -1.065
C -3.561 0.757 -1.183
C -2.045 0.845 -1.025
C -1.289 -0.465 -1.313
C -1.440 -0.748 -2.793
O -1.823 -1.788 -3.269
C -1.766 -1.658 -0.491
C -1.432 -1.503 0.987
C 0.075 -1.325 1.200
C 0.384 -1.219 2.681
F -0.037 -0.060 3.199
F 1.698 -1.314 2.935
F -0.206 -2.200 3.374
C 0.567 -0.112 0.408
N 1.993 0.101 0.554
C 2.518 1.325 0.322
O 1.874 2.286 -0.049
C 3.998 1.387 0.574
N 4.668 0.264 0.983
C 5.927 0.578 1.141
S 6.226 2.216 0.783
N 4.657 2.511 0.413
C 0.217 -0.270 -1.074
H -3.920 2.684 -1.759
H -4.075 2.451 -0.162
H -3.815 0.324 -2.153
H -3.977 0.085 -0.431
H -1.662 1.612 -1.707
H -1.816 1.202 -0.020
H -1.145 0.096 -3.449
H -2.835 -1.815 -0.622
H -1.281 -2.555 -0.881
H -1.772 -2.380 1.534
H -1.953 -0.641 1.411
H 0.594 -2.223 0.850
H 0.079 0.783 0.794
H 2.608 -0.618 0.899
H 6.685 -0.120 1.461
H 0.762 -1.138 -1.459
H 0.580 0.613 -1.601

NCC[C@]1(C=O)CC[C@@H](C(F)(F)F)[C@H](NC(=O)c2ncsn2)C1, C13H17F3N4O2S:

Rotational constants (GHz): 0.313, 0.147, 0.115

40
C13H17F3N4O2S
N -4.261 -2.550 -0.730
C -2.970 -1.931 -1.014
C -1.983 -2.306 0.081
C -0.549 -1.797 -0.136
C -0.005 -2.519 -1.349
O 0.388 -2.000 -2.366
C 0.302 -2.212 1.071
C 1.715 -1.650 1.011
C 1.692 -0.123 0.924
C 3.107 0.416 0.914
F 3.842 -0.119 1.899
F 3.159 1.742 1.079
F 3.740 0.140 -0.238
C 0.904 0.302 -0.325
N 0.845 1.743 -0.509
C 0.342 2.589 0.415
O -0.180 2.253 1.461
C 0.487 4.039 0.036
N 0.039 5.017 0.873
C 0.296 6.170 0.316
S 1.071 6.010 -1.197
N 1.059 4.373 -1.104
C -0.511 -0.283 -0.312
H -4.195 -3.556 -0.820
H -4.956 -2.245 -1.397
H -3.116 -0.851 -1.020
H -2.560 -2.203 -1.995
H -1.955 -3.398 0.173
H -2.352 -1.925 1.034
H 0.007 -3.624 -1.246
H -0.196 -1.854 1.975
H 0.336 -3.303 1.138
H 2.246 -2.050 0.142
H 2.271 -1.959 1.894
H 1.210 0.295 1.810
H 1.426 -0.088 -1.198
H 1.312 2.160 -1.297
H 0.049 7.121 0.762
H -0.986 -0.003 -1.253
H -1.072 0.182 0.501

NCC[C@]1(C=O)CC[C@@H](C(F)(F)F)[C@@H](NC(=O)c2ncsn2)C1, C13H17F3N4O2S:

Rotational constants (GHz): 0.381, 0.137, 0.115

40
C13H17F3N4O2S
N -3.527 0.807 -1.320
C -2.753 1.691 -0.450
C -2.431 0.999 0.866
C -1.845 -0.411 0.710
C -2.961 -1.364 0.306
O -4.055 -1.364 0.815
C -1.339 -0.930 2.073
C -0.064 -0.230 2.534
C 1.072 -0.283 1.507
C 1.750 -1.638 1.468
F 0.991 -2.614 0.938
F 2.885 -1.611 0.756
F 2.083 -2.041 2.701
C 0.544 0.221 0.148
N 1.535 0.200 -0.905
C 2.560 1.081 -0.902
O 2.687 1.978 -0.091
C 3.541 0.849 -2.016
N 3.348 -0.187 -2.890
C 4.333 -0.182 -3.750
S 5.436 1.080 -3.447
N 4.591 1.626 -2.154
C -0.716 -0.495 -0.318
H -4.416 0.580 -0.890
H -3.728 1.260 -2.200
H -1.830 1.944 -0.975
H -3.257 2.637 -0.229
H -1.752 1.638 1.433
H -3.342 0.901 1.460
H -2.693 -2.124 -0.450
H -1.161 -2.006 2.004
H -2.129 -0.789 2.812
H 0.271 -0.655 3.479
H -0.271 0.823 2.728
H 1.866 0.398 1.818
H 0.310 1.275 0.320
H 1.572 -0.561 -1.564
H 4.433 -0.894 -4.553
H -1.044 -0.063 -1.264
H -0.491 -1.546 -0.509

C[C@H]1[C@H](C)c2cnnnc2[C@H]1[Si](C)(C)C, C11H19N3Si:

Rotational constants (GHz): 0.731, 0.501, 0.349

34
C11H19N3Si
C -1.925 -1.374 -0.639
C -1.471 -0.221 0.238
C -0.793 -0.680 1.552
C -1.763 -1.163 2.618
C -0.002 0.540 1.927
C 0.556 0.988 3.096
N 1.210 2.165 3.145
N 1.319 2.911 2.070
N 0.794 2.543 0.896
C 0.151 1.383 0.829
C -0.485 0.805 -0.394
Si 0.865 0.187 -1.598
C 0.092 -0.405 -3.194
C 1.869 -1.177 -0.804
C 1.977 1.629 -1.987
H -2.397 -1.015 -1.552
H -2.653 -1.990 -0.110
H -1.089 -2.014 -0.919
H -2.358 0.348 0.539
H -0.087 -1.485 1.317
H -1.238 -1.467 3.523
H -2.466 -0.372 2.880
H -2.331 -2.022 2.262
H 0.505 0.451 4.034
H -1.020 1.583 -0.947
H -0.436 -1.351 -3.092
H -0.610 0.334 -3.584
H 0.875 -0.538 -3.944
H 2.703 -1.449 -1.454
H 1.284 -2.080 -0.624
H 2.292 -0.851 0.148
H 2.497 1.996 -1.104
H 2.721 1.328 -2.728
H 1.411 2.465 -2.400